Reaction thermochemistry, calculated (isolated molecules, 298.15 K, ±2 kJ/mol):

reaction: type | heat of reaction (kJ/mol) | ΔG (kJ/mol) | log10 K
O=C1OCCC1C1CC1 + hydrogen, [H][H] = CC(C)C1CCOC1=O: opening of the three-membered ring with hydrogen | -160.3 | -128.1 | 22.4
CNC(=O)C(N)CC#N + water, O = CNC(=O)C(N)CC(N)=O: addition of water to the C≡N bond | -86.2 | -35.0 | 6.1
C=NC(=O)CCO = C=CC(=O)N=C + water, O: loss of water | 42.3 | -4.4 | 0.8
O=C(OCBr)C(O)O + water, O = O=C(O)C(O)O + OCBr: hydrolysis of the C(=O)-O bond | 4.6 | -1.2 | 0.2
[SiH3]OCCCl + chlorine, ClCl = [SiH3]OC(Cl)CCl + hydrogen chloride, Cl: chlorination of a saturated carbon | -135.1 | -131.4 | 23.0
NC(=O)c1nn[nH]n1 + water, O = ammonia, N + O=C(O)c1nn[nH]n1: hydrolysis of the C(=O)-N bond | 24.0 | 26.0 | -4.6
c1cc2c([nH]1)CCC2 + nitric acid, O[N+](=O)[O-] = O=[N+]([O-])c1cc2c([nH]1)CCC2 + water, O: nitration of the aromatic ring with nitric acid | -138.5 | -132.3 | 23.2
C#CCOC(=N)CC=C + hydrogen, [H][H] = C#CCOC(=N)CCC: hydrogenation of the C=C bond | -126.5 | -89.6 | 15.7